Acidities (computed, gas phase, 298.15 K, ±2 kJ/mol)

NCc1ncc(C(=O)O)cn1:

ion formed	atom	deprotonation enthalpy (kJ/mol)
NCc1ncc(C(=O)[O-])cn1	O	1380

NCc1ncc(C(N)=O)cn1:

ion formed	atom	deprotonation enthalpy (kJ/mol)
[NH-]C(=O)c1cnc(CN)nc1	N	1438

NCc1ncc(CO)cn1:

ion formed	atom	deprotonation enthalpy (kJ/mol)
NCc1ncc(C[O-])cn1	O	1505